# Bonds broken and formed (calculated, gas phase, 298.15 K, bond dissociation enthalpies in kJ/mol, ±2 kJ/mol)

C#CC1CC(C)CCC1=O + Br → CC1CCC(=O)C(Br)C1 + C#C
Broken: C-C in C#CC1CC(C)CCC1=O 480.9, Br-H in Br 364.7
Formed: C-Br in CC1CCC(=O)C(Br)C1 257.7, C-H in C#C 557.2
ΔH = 845.6 - 814.9 = 30.7 kJ/mol